**Bonds broken and formed, computed (gas phase, 298.15 K, bond dissociation enthalpies in kJ/mol, from a machine-learned potential, ±1.8 kJ/mol)**

CC(C)(C)C=CP + water, O -> CC(C)(O)C=CP + methane, C
Broken: C-C in CC(C)(C)C=CP 300, O-H in water, O 496
Formed: C-O in CC(C)(O)C=CP 335, C-H in methane, C 438
ΔH = 796 - 773 = 23 kJ/mol

CCC=CP + hydrogen, [H][H] -> methane, C + CC=CP
Broken: C-C in CCC=CP 308, H-H in hydrogen, [H][H] 435
Formed: C-H in methane, C 438, C-H in CC=CP 360
ΔH = 743 - 798 = -55 kJ/mol